Distorted molecules, computed positions (bohr) and forces (hartree/bohr, ±0.00018). Atoms in the order of the SMILES, hydrogens last

COC(=O)[C@H]1O[C@H]1[Si](C)(C)C

Energy above the relaxed shape: 0.0833 hartree

atom x y z Fx Fy Fz
C1 4.393 4.760 -2.967 0.0361 0.1032 -0.0116
O2 4.308 3.722 -0.636 0.0016 -0.0231 0.0211
C3 1.943 3.231 0.037 0.1656 -0.0791 0.1733
O4 0.135 3.578 -0.933 -0.1743 0.0445 -0.1123
C5 2.114 1.747 2.671 -0.0511 0.0001 -0.0155
O6 -0.277 1.941 4.095 0.0351 -0.0293 -0.0280
C7 0.432 -0.622 2.847 0.0375 0.0423 0.0515
Si8 -1.811 -2.002 0.514 0.0399 -0.0340 -0.0087
C9 -4.560 -0.122 0.395 -0.0695 -0.0970 -0.0073
C10 -2.306 -5.250 1.724 -0.0585 0.0039 -0.0298
C11 -0.122 -2.285 -2.615 -0.0035 -0.0992 0.0200
H12 3.389 6.667 -2.846 0.0108 -0.0222 -0.0090
H13 3.604 3.777 -4.441 -0.0193 -0.0327 -0.0304
H14 6.396 5.236 -3.345 -0.0120 -0.0073 -0.0018
H15 3.844 1.863 3.796 -0.0063 0.0004 -0.0059
H16 1.287 -1.814 4.428 -0.0173 0.0087 -0.0242
H17 -4.129 1.594 -0.063 0.0217 0.1054 -0.0321
H18 -5.575 -0.091 2.117 -0.0066 0.0004 0.0234
H19 -5.985 -0.991 -0.973 0.0203 0.0141 0.0114
H20 -0.723 -6.355 1.799 0.0479 -0.0240 0.0047
H21 -3.178 -5.219 3.535 -0.0066 -0.0001 0.0186
H22 -3.626 -6.404 0.486 0.0109 0.0174 0.0108
H23 1.806 -3.191 -2.478 -0.0178 0.0141 0.0044
H24 -0.006 -0.560 -3.345 0.0087 0.0720 -0.0395
H25 -1.137 -3.626 -3.966 0.0069 0.0214 0.0169

O=C(CCCl)SCS

Energy above the relaxed shape: 0.0047 hartree

atom x y z Fx Fy Fz
O1 -1.664 0.271 1.376 -0.0157 0.0022 0.0158
C2 -0.094 -0.230 -0.167 0.0194 -0.0006 -0.0101
C3 -0.477 0.173 -2.944 -0.0042 0.0284 -0.0159
C4 -1.787 2.761 -3.460 -0.0208 -0.0163 0.0237
Cl5 0.202 5.303 -2.612 0.0053 0.0036 0.0019
S6 2.911 -1.477 0.570 -0.0017 -0.0022 0.0058
C7 2.455 -1.785 3.975 0.0038 0.0054 -0.0068
S8 0.543 -4.400 4.953 0.0019 -0.0044 0.0034
H9 -1.694 -1.343 -3.608 -0.0002 -0.0018 -0.0038
H10 1.310 0.216 -4.000 -0.0039 -0.0078 0.0049
H11 -3.555 2.952 -2.283 0.0205 -0.0035 -0.0137
H12 -2.255 3.014 -5.425 -0.0003 -0.0029 -0.0053
H13 1.656 0.033 4.599 0.0068 -0.0099 0.0019
H14 4.334 -2.179 4.740 -0.0040 0.0073 0.0001
H15 -1.633 -3.346 4.315 -0.0070 0.0024 -0.0021